**Calculated conformers of CC[C@@H]1CC[C@H]1C (gas phase, atoms numbered as in the SMILES, hydrogens last, ±0.004 eV)**

| conformer | shape | relative energy (eV) |
| --- | --- | --- |
| 1 | C1-C2-C3-C4 -69° | 0.000 |
| 2 | C1-C2-C3-C4 172° | 0.006 |
| 3 | C1-C2-C3-C4 55° | 0.054 |
| 4 | C1-C2-C3-C4 -74° | 0.056 |
| 5 | C1-C2-C3-C4 50° | 0.104 |